Bond lengths and angles, computed (isolated molecules, atoms numbered as in the SMILES, hydrogens last)

O=C(O)c1cccc(OCS)c1:

bond: length (Å)
- O1=C2: 1.206
- C2-O3: 1.347
- C2-C4: 1.483
- C4:C5: 1.389
- C5:C6: 1.393
- C6:C7: 1.384
- C7:C8: 1.397
- C8-O9: 1.362
- O9-C10: 1.409
- C10-S11: 1.808
- C8:C12: 1.387
- C12:C4: 1.397

angle: value (degrees)
- O1-C2-O3: 122.3
- O1-C2-C4: 124.6
- O3-C2-C4: 113.1
- C2-C4-C5: 122.0
- C2-C4-C12: 116.8
- C5-C4-C12: 121.2
- C4-C5-C6: 118.8
- C5-C6-C7: 120.6
- C6-C7-C8: 120.2
- C7-C8-O9: 115.4
- C7-C8-C12: 119.9
- O9-C8-C12: 124.7
- C8-O9-C10: 118.0
- O9-C10-S11: 114.9

CN[C@]1(NC(C)=O)C[C@H]1C#N:

bond: length (Å)
- C1-N2: 1.457
- N2-C3: 1.422
- C3-N4: 1.435
- N4-C5: 1.362
- C5-C6: 1.506
- C5=O7: 1.219
- C3-C8: 1.489
- C8-C9: 1.520
- C9-C10: 1.436
- C10#N11: 1.158
- C9-C3: 1.514

angle: value (degrees)
- C1-N2-C3: 113.7
- N2-C3-N4: 118.8
- N2-C3-C8: 116.4
- N2-C3-C9: 115.4
- N4-C3-C8: 117.1
- N4-C3-C9: 115.2
- C8-C3-C9: 60.8
- C3-N4-C5: 120.0
- N4-C5-C6: 115.9
- N4-C5-O7: 121.4
- C6-C5-O7: 122.7
- C3-C8-C9: 60.4
- C8-C9-C10: 119.4
- C8-C9-C3: 58.8